## Reaction thermochemistry, calculated (isolated molecules, 298.15 K, ±4 kJ/mol)

| reaction | type | ΔH (kJ/mol) | ΔG (kJ/mol) |
| --- | --- | --- | --- |
| CCN(C)c1nnsn1 + methane (C) ⇌ ethane (CC) + CN(C)c1nnsn1 | exchange of groups with methane | 20 | 15 |
| CCN(C)c1nnsn1 + chlorine (ClCl) ⇌ CCN(CCl)c1nnsn1 + hydrogen chloride (Cl) | chlorination of a saturated carbon | -127 | -123 |
| CCN(C)c1nnsn1 + chlorine (ClCl) ⇌ CC(Cl)N(C)c1nnsn1 + hydrogen chloride (Cl) | chlorination of a saturated carbon | -135 | -131 |
| C#CCC(=O)Nc1cccc(N(C)C)c1 + chlorine (ClCl) ⇌ C#CCC(=O)Nc1cccc(N(C)CCl)c1 + hydrogen chloride (Cl) | chlorination of a saturated carbon | -139 | -135 |
| C#CCC(=O)Nc1cccc(N(C)C)c1 + water (O) ⇌ carboxymethylacetylene (C#CCC(=O)O) + CN(C)c1cccc(N)c1 | hydrolysis of the C(=O)-N bond | 27 | 18 |
| C#CCC(=O)Nc1cccc(N(C)C)c1 + chlorine (ClCl) ⇌ C#CCC(=O)Nc1cc(N(C)C)ccc1Cl + hydrogen chloride (Cl) | chlorination of the aromatic ring | -126 | -123 |
| C#CCC(=O)Nc1cccc(N(C)C)c1 + chlorine (ClCl) ⇌ C#CC(Cl)C(=O)Nc1cccc(N(C)C)c1 + hydrogen chloride (Cl) | chlorination of a saturated carbon | -94 | -90 |
| C#CCC(=O)Nc1cccc(N(C)C)c1 + methane (C) ⇌ acetylene (C#C) + CCC(=O)Nc1cccc(N(C)C)c1 | exchange of groups with methane | 31 | 29 |
| C#CCC(=O)Nc1cccc(N(C)C)c1 + nitric acid (O[N+](=O)[O-]) ⇌ C#CCC(=O)Nc1cc(N(C)C)ccc1[N+](=O)[O-] + water (O) | nitration of the aromatic ring with nitric acid | -139 | -133 |
| C#CCC(=O)Nc1cccc(N(C)C)c1 + hydrogen ([H][H]) ⇌ C=CCC(=O)Nc1cccc(N(C)C)c1 | hydrogenation of the C#C bond to C=C | -167 | -130 |
| C#CCC(=O)Nc1cccc(N(C)C)c1 + methane (C) ⇌ propyne (C#CC) + CC(=O)Nc1cccc(N(C)C)c1 | exchange of groups with methane | 10 | 1 |